# Reaction enthalpies from bond strengths (calculated, isolated molecules, 298.15 K, bond dissociation enthalpies in kcal/mol, machine-learned potential, ±0.5 kcal/mol)

CSCCCN(C)C + OO (hydrogen peroxide) -> CSCC(O)CN(C)C + O (water)
Broken: C-H in CSCCCN(C)C 97.3, O-O in OO (hydrogen peroxide) 50.1
Formed: C-O in CSCC(O)CN(C)C 96.1, H-O in O (water) 118.6
ΔH = 147.4 - 214.7 = -67.3 kcal/mol

O=C1NC(=O)C(c2ccc(F)cc2)N1 + ClCl (chlorine) -> Fc1ccc(Cl)cc1 + O=C1NC(=O)C(Cl)N1
Broken: C-C in O=C1NC(=O)C(c2ccc(F)cc2)N1 88.7, Cl-Cl in ClCl (chlorine) 57.8
Formed: C-Cl in Fc1ccc(Cl)cc1 97.0, C-Cl in O=C1NC(=O)C(Cl)N1 66.8
ΔH = 146.5 - 163.8 = -17.3 kcal/mol

CCCC(=O)c1cccc(Br)c1 + [H][H] (hydrogen) -> CC (ethane) + CC(=O)c1cccc(Br)c1
Broken: C-C in CCCC(=O)c1cccc(Br)c1 83.8, H-H in [H][H] (hydrogen) 104.1
Formed: C-H in CC (ethane) 101.0, C-H in CC(=O)c1cccc(Br)c1 96.7
ΔH = 187.9 - 197.7 = -9.8 kcal/mol